Conformers (calculated, gas phase, atoms numbered as in the SMILES, hydrogens last, machine-learned potential, ±0.4 kJ/mol):

C[Si](C)(C)c1ccc(Cc2ncc3cncnc3n2)nn1

conformer: shape | energy above the lowest (kJ/mol)
1: C1-Si2-C5-C6 1°; C7-C8-C9-C10 -69°; C8-C9-C10-N11 -109° | 0.00
2: C1-Si2-C5-C6 -6°; C7-C8-C9-C10 59°; C8-C9-C10-N11 86° | 0.20
3: C1-Si2-C5-C6 -117°; C7-C8-C9-C10 74°; C8-C9-C10-N11 122° | 0.49
4: C1-Si2-C5-C6 124°; C7-C8-C9-C10 72°; C8-C9-C10-N11 120° | 0.51
5: C1-Si2-C5-C6 122°; C7-C8-C9-C10 -74°; C8-C9-C10-N11 68° | 2.56

CCO[C@@](NC)(N(O)/C=C/n1ccnn1)n1nnc(Br)n1

1: C1-C2-O3-C4 -76°; C2-O3-C4-N5 -40°; O3-C4-N5-C6 -71°; O3-C4-N7-O8 -175°; C4-N7-O8-H31 -65°; hydrogen bond N5-H···O8 2.15 Å; hydrogen bond O8-H···N21 2.03 Å | 0.00
2: C1-C2-O3-C4 175°; C2-O3-C4-N5 -62°; O3-C4-N5-C6 -66°; O3-C4-N7-O8 -171°; C4-N7-O8-H31 -67°; hydrogen bond O8-H···N21 2.11 Å | 0.09
3: C1-C2-O3-C4 170°; C2-O3-C4-N5 -75°; O3-C4-N5-C6 -166°; O3-C4-N7-O8 44°; C4-N7-O8-H31 83°; hydrogen bond O8-H···N21 2.03 Å | 2.17
4: C1-C2-O3-C4 169°; C2-O3-C4-N5 52°; O3-C4-N5-C6 69°; O3-C4-N7-O8 -170°; C4-N7-O8-H31 -113° | 4.96
5: C1-C2-O3-C4 174°; C2-O3-C4-N5 168°; O3-C4-N5-C6 60°; O3-C4-N7-O8 -178°; C4-N7-O8-H31 -93°; hydrogen bond O8-H···N21 2.21 Å | 10.63